## Geometry and vibrations of OC/C=C/[C@@H](O)F, C4H7FO2 (calculated, isolated molecules, Å, at the energy minimum)

Harmonic vibrations (cm^-1): 64, 121, 172, 220, 262, 309, 336, 438, 519, 604, 697, 817, 918, 986, 1002, 1016, 1021, 1133, 1200, 1212, 1232, 1311, 1324, 1381, 1389, 1419, 1485, 1500, 1740, 3012, 3045, 3081, 3180, 3194, 3839, 3853
Zero-point energy: 3.040 eV
Entropy at 298.15 K (vibrations below 60 cm^-1 counted as 60): 364.9 J/(mol K)
Rotational constants (GHz): 6.016, 1.253, 1.082

14
OC/C=C/[C@@H](O)F C4H7FO2
O -2.6236 -0.1270 0.0389
C -1.7170 -0.4699 -0.9879
C -0.2760 -0.2968 -0.6240
C 0.1527 0.0795 0.5764
C 1.5926 0.2570 0.9163
O 2.3751 0.1719 -0.2142
F 1.7549 1.5132 1.4985
H -2.5455 0.8151 0.2011
H -1.9243 0.0982 -1.9006
H -1.9095 -1.5174 -1.2209
H 0.4454 -0.4904 -1.4084
H -0.5399 0.2617 1.3869
H 1.9197 -0.4489 1.6835
H 3.2955 0.1537 0.0546